Weakest bonds (computed, isolated molecules, 298.15 K, from a machine-learned potential, ±0.5 kcal/mol)

| molecule | weakest bond | bond dissociation enthalpy (kcal/mol) |
| --- | --- | --- |
| N#CC1CN([N+](=O)[O-])CCO1 | N-N | 46.6 |
| CN(C)C1CCN([N+](=O)[O-])C1 | N-N | 47.2 |
| NCC1CCN([N+](=O)[O-])CC1 | N-N | 49.0 |
| C=CCC(C)OOC | O-O | 39.7 |
| O=[N+]([O-])Oc1cccc(CF)c1 | N-O | 17.9 |
| OOCC=Cc1ccncc1 | O-O | 44.8 |
| CC(=O)OOC(=O)Cc1ccc(C#N)cc1 | O-O | 35.7 |